Conformers of C=CC/C=C(\C)OC(F)(F)F (calculated, isolated molecules, atoms numbered as in the SMILES, hydrogens last, machine-learned potential, ±0.1 kcal/mol)

conformer: shape, energy above the lowest (kcal/mol)
- 1: C1-C2-C3-C4 -9°; C2-C3-C4-C5 104°; C4-C5-O7-C8 0°; C5-O7-C8-F9 -180°, 0.00
- 2: C1-C2-C3-C4 -11°; C2-C3-C4-C5 107°; C4-C5-O7-C8 127°; C5-O7-C8-F9 -163°, 0.24
- 3: C1-C2-C3-C4 -9°; C2-C3-C4-C5 101°; C4-C5-O7-C8 -128°; C5-O7-C8-F9 164°, 0.30
- 4: C1-C2-C3-C4 118°; C2-C3-C4-C5 112°; C4-C5-O7-C8 -7°; C5-O7-C8-F9 -58°, 0.39
- 5: C1-C2-C3-C4 124°; C2-C3-C4-C5 -93°; C4-C5-O7-C8 0°; C5-O7-C8-F9 60°, 0.65